Heats of reaction, calculated (gas phase, 298.15 K, ±3 kJ/mol)

| reaction | type | reaction enthalpy (kJ/mol) |
| --- | --- | --- |
| CC#C[SiH2]COC(C)=O + chlorine, ClCl -> CC#C[SiH2]C(Cl)OC(C)=O + hydrogen chloride, Cl | chlorination of a saturated carbon | -124.0 |
| N#CCC1OC1CCO -> N#CCC1OC1CC=O + hydrogen, [H][H] | loss of hydrogen from the alcohol | 78.6 |
| C#CCC(F)CC1CCC1 + hydrogen, [H][H] -> C#CCC(F)CC(C)CC | opening of the four-membered ring with hydrogen | -143.7 |
| C[Si](C)(C)C=CC=CCl + chlorine, ClCl -> C[Si](C)(C=CC=CCl)CCl + hydrogen chloride, Cl | chlorination of a saturated carbon | -111.2 |